Bonds broken and formed, calculated (gas phase, 298.15 K, bond dissociation enthalpies in kcal/mol, machine-learned potential, ±0.5 kcal/mol)

CC(C)C(CO)N=O + methane (C) → ethanol (CCO) + CC(C)CN=O; broken C-C in CC(C)C(CO)N=O 56.5, C-H in methane (C) 104.7; formed C-C in ethanol (CCO) 87.0, C-H in CC(C)CN=O 69.9; ΔH 161.2 - 156.9 = 4.3 kcal/mol

CC(C)CC(CF)N=O + hydrogen peroxide (OO) → O=NO + CC(C)CC(O)CF; broken N-C in CC(C)CC(CF)N=O 39.3, O-O in hydrogen peroxide (OO) 50.1; formed N-O in O=NO 49.6, C-O in CC(C)CC(O)CF 96.7; ΔH 89.4 - 146.3 = -56.9 kcal/mol

CC(CC#N)N=O + water (O) → N#CCC(O)N=O + methane (C); broken C-C in CC(CC#N)N=O 62.5, O-H in water (O) 118.6; formed C-O in N#CCC(O)N=O 70.0, C-H in methane (C) 104.7; ΔH 181.1 - 174.7 = 6.4 kcal/mol

CC(CC(=O)O)N=O + hydrogen ([H][H]) → CCN=O + acetic acid (CC(=O)O); broken C-C in CC(CC(=O)O)N=O 55.3, H-H in hydrogen ([H][H]) 104.1; formed C-H in CCN=O 69.3, C-H in acetic acid (CC(=O)O) 98.6; ΔH 159.4 - 167.9 = -8.5 kcal/mol

CC(CF)N=O + chlorine (ClCl) → hydrogen chloride (Cl) + CC(Cl)(CF)N=O; broken H-C in CC(CF)N=O 71.0, Cl-Cl in chlorine (ClCl) 57.8; formed H-Cl in hydrogen chloride (Cl) 103.0, C-Cl in CC(Cl)(CF)N=O 55.1; ΔH 128.8 - 158.1 = -29.3 kcal/mol

CC(N=O)C(C)(C)C + chloromethane (CCl) → CC(C)N=O + CC(C)(C)Cl; broken C-C in CC(N=O)C(C)(C)C 55.2, C-Cl in chloromethane (CCl) 83.6; formed C-C in CC(C)N=O 59.8, C-Cl in CC(C)(C)Cl 85.4; ΔH 138.8 - 145.2 = -6.4 kcal/mol